Enthalpies of homolysis of O=C1CC(S)CCN1Cc1ccccc1, computed (isolated molecules, 298.15 K, ±3 kJ/mol):

bond,radicals formed,enthalpy of homolysis (kJ/mol)
C-S,O=C1C[CH]CCN1Cc1ccccc1 + [SH],312
C-N,O=C1CC(S)CC[N]1 + [CH2]c1ccccc1,346
S-H,O=C1CC([S])CCN1Cc1ccccc1 + [H],369
C-H,O=C1CC(S)CCN1[CH]c1ccccc1 + [H],372
C-H,O=C1CC(S)C[CH]N1Cc1ccccc1 + [H],380
C-H,O=C1[CH]C(S)CCN1Cc1ccccc1 + [H],391
C-H,O=C1C[C](S)CCN1Cc1ccccc1 + [H],391
C-C,[CH2]N1CCC(S)CC1=O + [c]1ccccc1,408
C-H,O=C1CC(S)[CH]CN1Cc1ccccc1 + [H],411
C-H,O=C1CC(S)CCN1Cc1[c]cccc1 + [H],471
C-H,O=C1CC(S)CCN1Cc1c[c]ccc1 + [H],471
C-H,O=C1CC(S)CCN1Cc1cc[c]cc1 + [H],472